## Bonds broken and formed, computed (isolated molecules, 298.15 K, bond dissociation enthalpies in kJ/mol, machine-learned potential, ±2 kJ/mol)

CC(=O)NCC(C)O + OO (hydrogen peroxide) -> CC(=O)NC(O)C(C)O + O (water)
Broken: C-H in CC(=O)NCC(C)O 393, O-O in OO (hydrogen peroxide) 210
Formed: C-O in CC(=O)NC(O)C(C)O 403, H-O in O (water) 496
ΔH = 603 - 899 = -296 kJ/mol

CC(=O)NCC(C)OO + C (methane) -> CCC(C)OO + CC(N)=O (acetamide)
Broken: C-N in CC(=O)NCC(C)OO 427, C-H in C (methane) 438
Formed: C-C in CCC(C)OO 378, N-H in CC(N)=O (acetamide) 467
ΔH = 865 - 845 = 20 kJ/mol